Calculated reaction energies (isolated molecules, 298.15 K, machine-learned potential, ±3 kJ/mol)

reaction: type; heat of reaction (kJ/mol); Gibbs energy of reaction (kJ/mol)
O=[N+]([O-])C1CSC1(F)Cl + hydrogen chloride, Cl ⇌ O=[N+]([O-])C1CSC1F + chlorine, ClCl: reverse of the chlorination of a saturated carbon; 114; 110
NC1CSC1F + 2 water, O ⇌ O=[N+]([O-])C1CSC1F + 3 hydrogen, [H][H]: reverse of the reduction of the nitro group with hydrogen; 456; 440
O=[N+]([O-])C1CS(=O)C1F + water, O ⇌ O=[N+]([O-])C1CSC1F + hydrogen peroxide, OO: reverse of the oxidation of the sulfur atom with hydrogen peroxide; 204; 198
O=[N+]([O-])C1C(F)SC1Cl + hydrogen chloride, Cl ⇌ O=[N+]([O-])C1CSC1F + chlorine, ClCl: reverse of the chlorination of a saturated carbon; 111; 108
ethane, CC + CCn1ccnc1Cl ⇌ CC(C)n1ccnc1Cl + methane, C: reverse of the exchange of groups with methane; -21; -16
CC(C)n1cc(Cl)nc1Cl + hydrogen chloride, Cl ⇌ CC(C)n1ccnc1Cl + chlorine, ClCl: reverse of the chlorination of the aromatic ring; 115; 113
CC(C)(Cl)n1ccnc1Cl + hydrogen chloride, Cl ⇌ CC(C)n1ccnc1Cl + chlorine, ClCl: reverse of the chlorination of a saturated carbon; 111; 105
CC(C)n1c(Cl)cnc1Cl + hydrogen chloride, Cl ⇌ CC(C)n1ccnc1Cl + chlorine, ClCl: reverse of the chlorination of the aromatic ring; 104; 102
CC(CCl)n1ccnc1Cl + hydrogen chloride, Cl ⇌ CC(C)n1ccnc1Cl + chlorine, ClCl: reverse of the chlorination of a saturated carbon; 114; 111
CC(C)n1c([N+](=O)[O-])cnc1Cl + water, O ⇌ CC(C)n1ccnc1Cl + nitric acid, O[N+](=O)[O-]: reverse of the nitration of the aromatic ring with nitric acid; 97; 89
CC(C)n1cc([N+](=O)[O-])nc1Cl + water, O ⇌ CC(C)n1ccnc1Cl + nitric acid, O[N+](=O)[O-]: reverse of the nitration of the aromatic ring with nitric acid; 117; 112
CN(C)CC#CCC(C)(O)C#N ⇌ CC(=O)CC#CCN(C)C + hydrogen cyanide, C#N: reverse of the addition of hydrogen cyanide to the carbonyl group; 55; 4
acetaldehyde, CC=O + CCC#CCN(C)C ⇌ CC(=O)CC#CCN(C)C + methane, C: reverse of the exchange of groups with methane; -36; -26
CC(=O)C(Cl)C#CCN(C)C + hydrogen chloride, Cl ⇌ CC(=O)CC#CCN(C)C + chlorine, ClCl: reverse of the chlorination of a saturated carbon; 105; 103
COC(C)(O)CC#CCN(C)C ⇌ CC(=O)CC#CCN(C)C + methanol, CO: reverse of the addition of methanol to the carbonyl group; 43; -15
CN(C)CC#CCC(C)(O)O ⇌ CC(=O)CC#CCN(C)C + water, O: reverse of the hydration of the carbonyl group; 31; -20
(2-oxopropyl)acetylene, C#CCC(C)=O + CCN(C)C ⇌ CC(=O)CC#CCN(C)C + methane, C: reverse of the exchange of groups with methane; -27; -18
CC(O)CC#CCN(C)C ⇌ CC(=O)CC#CCN(C)C + hydrogen, [H][H]: reverse of the hydrogenation of the C=O bond; 68; 29
CN=C(C)CC#CCN(C)C + water, O ⇌ CC(=O)CC#CCN(C)C + methylamine, CN: reverse of the imine formation with methylamine; 2; -2
C#Cc1nnc(CC(O)Cl)nc1[N+](=O)[O-] + hydrogen chloride, Cl ⇌ C#Cc1nnc(CCO)nc1[N+](=O)[O-] + chlorine, ClCl: reverse of the chlorination of a saturated carbon; 140; 135
C=Cc1nnc(CCO)nc1[N+](=O)[O-] ⇌ C#Cc1nnc(CCO)nc1[N+](=O)[O-] + hydrogen, [H][H]: reverse of the hydrogenation of the C#C bond to C=C; 193; 155
C#Cc1nnc(CCO)nc1N + 2 water, O ⇌ C#Cc1nnc(CCO)nc1[N+](=O)[O-] + 3 hydrogen, [H][H]: reverse of the reduction of the nitro group with hydrogen; 552; 538
C#Cc1nnc(CC=O)nc1[N+](=O)[O-] + hydrogen, [H][H] ⇌ C#Cc1nnc(CCO)nc1[N+](=O)[O-]: reverse of the loss of hydrogen from the alcohol; -86; -47
acetylene, C#C + Cc1nnc(CCO)nc1[N+](=O)[O-] ⇌ C#Cc1nnc(CCO)nc1[N+](=O)[O-] + methane, C: reverse of the exchange of groups with methane; -2; -2
C#Cc1nnc(C=C)nc1[N+](=O)[O-] + water, O ⇌ C#Cc1nnc(CCO)nc1[N+](=O)[O-]: reverse of the loss of water; -35; 13
C#Cc1nnc(CC)nc1[N+](=O)[O-] + methanol, CO ⇌ C#Cc1nnc(CCO)nc1[N+](=O)[O-] + methane, C: reverse of the exchange of groups with methane; -29; -17
C#Cc1nnc(C(Cl)CO)nc1[N+](=O)[O-] + hydrogen chloride, Cl ⇌ C#Cc1nnc(CCO)nc1[N+](=O)[O-] + chlorine, ClCl: reverse of the chlorination of a saturated carbon; 109; 106